**Calculated tautomeric equilibria (gas phase, 298.15 K, ±0.4 kcal/mol)**

tautomer A: tautomer B, ΔH (A to B) (kcal/mol), ΔG (A to B) (kcal/mol)
- C=Cc1ccc(-c2cccs2)[nH]1: CC=C1C=CC(c2cccs2)=N1, 5.1, 5.2
- C=Cc1ccc(C#N)[nH]1: CC=C1C=CC(C#N)=N1, 10.7, 10.8
- C=Cc1ccc(CC)[nH]1: CC=C1C=CC(CC)=N1, 6.3, 6.4